Conformers of C=CCNS(=O)(=O)[C@@]1(Cl)SC[C@H](P(C)C)[C@@H]1C(F)(F)F, calculated (isolated molecules, atoms numbered as in the SMILES, hydrogens last, machine-learned potential, ±0.1 kcal/mol):

| conformer | shape | relative energy (kcal/mol) |
| --- | --- | --- |
| 1 | C1-C2-C3-N4 -8°; C2-C3-N4-S5 131°; C3-N4-S5-O6 151°; N4-S5-C8-Cl9 -59°; C11-C12-P13-C14 174° | 0.00 |
| 2 | C1-C2-C3-N4 10°; C2-C3-N4-S5 -138°; C3-N4-S5-O6 166°; N4-S5-C8-Cl9 -54°; C11-C12-P13-C14 175° | 0.17 |
| 3 | C1-C2-C3-N4 -8°; C2-C3-N4-S5 131°; C3-N4-S5-O6 151°; N4-S5-C8-Cl9 -59°; C11-C12-P13-C14 70° | 0.48 |
| 4 | C1-C2-C3-N4 -9°; C2-C3-N4-S5 146°; C3-N4-S5-O6 146°; N4-S5-C8-Cl9 57°; C11-C12-P13-C14 70° | 1.49 |
| 5 | C1-C2-C3-N4 119°; C2-C3-N4-S5 132°; C3-N4-S5-O6 23°; N4-S5-C8-Cl9 48°; C11-C12-P13-C14 -25° | 2.49 |